# Electron affinities of radicals (calculated, gas phase, 298.15 K, ±2 kJ/mol)

radical: anion; electron affinity (kJ/mol)
- C#CC1CCC(SC)CC[N]1: C#CC1CCC(SC)CC[N-]1; 120
- N#CCC#CC[NH]: N#CCC#CC[NH-]; 123
- C=C(C)[C](N)C(=O)O: C=C(C)[C-](N)C(=O)O; 134
- CN(C)[CH]C(=O)C=CCCl: CN(C)[CH-]C(=O)C=CCCl; 152
- NC(=O)[CH]NC(=O)OCCO: NC(=O)[CH-]NC(=O)OCCO; 167
- [NH]c1nc(-c2ccccc2)c[nH]1: [NH-]c1nc(-c2ccccc2)c[nH]1; 168
- C[N]C(C(CSc1ccccc1)c1cnc2c(c1)OCO2)N(C)C: C[N-]C(C(CSc1ccccc1)c1cnc2c(c1)OCO2)N(C)C; 170
- N#C[CH]C#CCN: N#C[CH-]C#CCN; 197
- NC1=NC(c2ccccc2)=C[N]1: Nc1nc(-c2ccccc2)c[n-]1; 205
- CC(C)(C)C1=Cc2cccc(CN)c2[N]1: CC(C)(C)c1cc2cccc(CN)c2[n-]1; 255
- CN(C)c1cc([O])ccn1: CN(C)c1cc([O-])ccn1; 275
- [C]#CC1CCC(SC)CCN1: [C-]#CC1CCC(SC)CCN1; 305
- NC(=O)CNC(=O)OCC[O]: NC(=O)CNC(=O)OCC[O-]; 305
- [NH]C(=O)CNC(=O)OCCO: [NH-]C(=O)CNC(=O)OCCO; 333
- NC(=O)C[N]C(=O)OCCO: NC(=O)C[N-]C(=O)OCCO; 342
- O=C(O)[C](C(=O)O)c1ccncc1: O=C(O)[C-](C(=O)O)c1ccncc1; 354
- [O]C(=O)C(C(=O)O)c1ccncc1: O=C([O-])C(C(=O)O)c1ccncc1; 469